Calculated positions (Å), relaxed molecules. Atoms in no particular order

Positions:
C1 2.235 2.932 0.856
H2 3.759 4.179 0.108
C3 3.479 3.672 1.029
H4 0.112 -1.271 -0.491
C5 -1.701 -1.611 -1.563
C6 -1.644 -0.216 1.077
H7 -0.477 -0.207 -2.543
H8 4.289 3.000 1.308
H9 -2.247 -0.178 1.983
H10 -2.643 -2.148 -1.566
C11 -0.399 -3.332 -0.354
C12 1.209 2.306 0.727
C13 -0.005 1.581 0.548
O14 -1.448 -1.602 0.832
C15 -0.354 0.512 1.277
C16 -0.795 -1.876 -0.396
C17 -1.407 -0.760 -2.545
H18 3.375 4.422 1.812
H19 -2.212 0.246 0.264
H20 -0.678 1.933 -0.227
H21 0.000 -3.641 -1.319
F22 0.582 -3.531 0.600
H23 -2.083 -0.598 -3.372
H24 -1.259 -3.947 -0.088
H25 0.313 0.134 2.043

Bonds of each atom but hydrogen, with their lengths:
C1: C3 1.458, C12 1.209
C3: C1 1.458, H2 1.088, H8 1.089, H18 1.089
C5: H10 1.084, C16 1.501, C17 1.332
C6: H9 1.089, O14 1.421, C15 1.495, H19 1.094
C11: C16 1.509, H21 1.089, F22 1.383, H24 1.090
C12: C1 1.209, C13 1.425
C13: C12 1.425, C15 1.340, H20 1.085
O14: C6 1.421, C16 1.418
C15: C6 1.495, C13 1.340, H25 1.084
C16: H4 1.094, C5 1.501, C11 1.509, O14 1.418
C17: C5 1.332, H7 1.082, H23 1.080
F22: C11 1.383

Double bonds: C5=C17, C13=C15
Triple bond: C1#C12

SMILES: C=C[C@H](CF)OC/C=C/C#CC

Atoms in the order of the SMILES: C17, C5, C16, C11, F22, O14, C6, C15, C13, C12, C1, C3


Positions:
H1 2.587 -0.206 2.658
H2 1.094 1.722 1.813
F3 -2.660 -0.466 -3.055
F4 -0.602 -1.026 -2.755
F5 -1.173 1.037 -2.660
C6 1.050 -0.388 1.384
O7 -1.873 -0.342 -1.053
C8 -0.834 -0.118 -0.171
C9 -1.568 -0.199 -2.367
H10 2.621 -1.602 1.777
C11 0.635 0.907 1.275
S12 0.103 -1.455 0.406
N13 2.026 -0.925 2.228
C14 -0.463 1.063 0.377
H15 -0.944 1.999 0.142

Bonds of each atom but hydrogen, with their lengths:
F3: C9 1.318
F4: C9 1.330
F5: C9 1.330
C6: C11 1.364, S12 1.730, N13 1.398
O7: C8 1.381, C9 1.356
C8: O7 1.381, S12 1.732, C14 1.354
C9: F3 1.318, F4 1.330, F5 1.330, O7 1.356
C11: H2 1.079, C6 1.364, C14 1.427
S12: C6 1.730, C8 1.732
N13: H1 1.008, C6 1.398, H10 1.008
C14: C8 1.354, C11 1.427, H15 1.078

Aromatic bonds: C6:C11, C6:S12, C8:S12, C8:C14, C11:C14

SMILES: Nc1ccc(OC(F)(F)F)s1

Atoms in the order of the SMILES: N13, C6, C11, C14, C8, O7, C9, F3, F4, F5, S12